**Computed reaction enthalpies from bond strengths (gas phase, 298.15 K, bond dissociation enthalpies in kcal/mol, from a machine-learned potential, ±0.6 kcal/mol)**

COCOC(=O)C(N)Cc1ccccc1 + O → NC(O)Cc1ccccc1 + COCOC=O; broken C-C in COCOC(=O)C(N)Cc1ccccc1 85.7, O-H in O 118.6; formed C-O in NC(O)Cc1ccccc1 94.9, C-H in COCOC=O 97.4; ΔH 204.3 - 192.3 = 12.0 kcal/mol

COCOC(=O)C(N)S + CCl → COC + NC(S)C(=O)OCCl; broken O-C in COCOC(=O)C(N)S 88.9, C-Cl in CCl 83.6; formed O-C in COC 83.5, C-Cl in NC(S)C(=O)OCCl 83.3; ΔH 172.5 - 166.8 = 5.7 kcal/mol

COCOC(=O)C(N)S(C)(=O)=O + OO → COCOC(=O)O + CS(=O)(=O)C(N)O; broken C-C in COCOC(=O)C(N)S(C)(=O)=O 80.5, O-O in OO 50.1; formed C-O in COCOC(=O)O 110.9, C-O in CS(=O)(=O)C(N)O 89.5; ΔH 130.6 - 200.4 = -69.8 kcal/mol